Relaxed molecules, calculated positions (Å). Atoms in no particular order

atom x y z
H1 -0.763 1.559 1.650
C2 2.390 -1.162 -2.702
C3 0.650 0.341 -1.644
C4 3.506 -1.991 -2.616
C5 -3.089 0.681 1.461
H6 -3.423 1.227 0.570
H7 -3.594 3.245 1.792
C8 3.591 -1.615 -0.244
H9 -4.298 2.294 3.120
C10 4.109 -2.220 -1.386
H11 4.977 -2.862 -1.316
H12 -2.528 -1.135 0.488
H13 -2.858 3.294 3.410
C14 2.478 -0.790 -0.333
H15 3.901 -2.456 -3.509
H16 0.380 0.480 -2.693
O17 -2.500 1.588 2.382
H18 -1.063 -1.045 -1.321
C19 -2.051 -0.361 1.088
O20 -0.198 1.205 0.949
H21 1.924 -0.985 -3.663
H22 0.896 1.322 -1.236
H23 2.072 -0.320 0.554
H24 -3.962 0.209 1.924
C25 -3.365 2.663 2.687
C26 -0.897 0.212 0.319
H27 -1.687 -0.825 2.008
C28 -0.520 -0.216 -0.889
H29 4.057 -1.786 0.717
C30 1.866 -0.553 -1.567

Bonds of each atom but hydrogen, with their lengths:
C2: C4 1.393, H21 1.083, C30 1.391
C3: H16 1.092, H22 1.091, C28 1.500, C30 1.511
C4: C2 1.393, C10 1.389, H15 1.082
C5: H6 1.097, O17 1.420, C19 1.517, H24 1.095
C8: C10 1.392, C14 1.388, H29 1.082
C10: C4 1.389, C8 1.392, H11 1.082
C14: C8 1.388, H23 1.083, C30 1.398
O17: C5 1.420, C25 1.413
C19: C5 1.517, H12 1.089, C26 1.500, H27 1.093
O20: H1 0.967, C26 1.368
C25: H7 1.092, H9 1.093, H13 1.085, O17 1.413
C26: C19 1.500, O20 1.368, C28 1.336
C28: C3 1.500, H18 1.081, C26 1.336
C30: C2 1.391, C3 1.511, C14 1.398

Double bond: C26=C28
Aromatic bonds: C2:C4, C2:C30, C4:C10, C8:C10, C8:C14, C14:C30

SMILES: COCC/C(O)=C/Cc1ccccc1

Atoms in the order of the SMILES: C25, O17, C5, C19, C26, O20, C28, C3, C30, C2, C4, C10, C8, C14

---

atom x y z
N1 0.053 2.457 0.369
C2 0.258 0.516 1.419
C3 0.045 1.860 1.589
H4 -0.105 2.423 2.492
N5 0.261 1.546 -0.541
C6 0.557 -0.847 -0.693
H7 -1.236 -0.612 -1.851
H8 -0.616 -2.267 -1.800
C9 -0.770 -1.362 -1.217
H10 1.044 -1.577 -0.050
H11 0.329 -0.310 2.102
N12 0.392 0.369 0.084
H13 -1.448 -1.591 -0.395
H14 1.233 -0.607 -1.509

Bonds of each atom but hydrogen, with their lengths:
N1: C3 1.358, N5 1.304
C2: C3 1.371, H11 1.074, N12 1.350
C3: N1 1.358, C2 1.371, H4 1.075
N5: N1 1.304, N12 1.339
C6: C9 1.517, H10 1.088, N12 1.452, H14 1.086
C9: C6 1.517, H7 1.087, H8 1.087, H13 1.090
N12: C2 1.350, N5 1.339, C6 1.452

Aromatic bonds: N1:C3, N1:N5, C2:C3, C2:N12, N5:N12

SMILES: CCn1ccnn1

Atoms in the order of the SMILES: C9, C6, N12, C2, C3, N1, N5